Conformers (computed, gas phase, atoms numbered as in the SMILES, hydrogens last, from a machine-learned potential, ±0.004 eV)

C[C@@H](Oc1nnno1)[C@H](N)CO[C@H]1CCC[C@@H](N(C)C)C1

conformer,shape,relative energy (eV)
1,C1-C2-O3-C4 -152°; C2-O3-C4-N5 2°; C1-C2-C9-N10 72°; C2-C9-N10-H27 51°; C2-C9-C11-O12 74°; O12 on C13 equatorial; N18 on C17 equatorial,0.000
2,C1-C2-O3-C4 -156°; C2-O3-C4-N5 1°; C1-C2-C9-N10 65°; C2-C9-N10-H27 -93°; C2-C9-C11-O12 78°; O12 on C13 equatorial; N18 on C17 equatorial,0.016
3,C1-C2-O3-C4 -154°; C2-O3-C4-N5 -175°; C1-C2-C9-N10 70°; C2-C9-N10-H27 49°; C2-C9-C11-O12 74°; O12 on C13 equatorial; N18 on C17 equatorial,0.127
4,C1-C2-O3-C4 55°; C2-O3-C4-N5 124°; C1-C2-C9-N10 -64°; C2-C9-N10-H27 -96°; C2-C9-C11-O12 -58°; O12 on C13 equatorial; N18 on C17 equatorial,0.188
5,C1-C2-O3-C4 -152°; C2-O3-C4-N5 1°; C1-C2-C9-N10 70°; C2-C9-N10-H27 -72°; C2-C9-C11-O12 74°,0.230

C[C@@H](Oc1nnns1)[C@@H]1CC[C@@H]2NC[C@H](B(O)O)[C@@H]2C1

conformer,shape,relative energy (eV)
1,C1-C2-O3-C4 -156°; C2-O3-C4-N5 2°; C1-C2-C9-C10 69°; C14-C15-B16-O17 -11°; C15-B16-O17-H35 -179°; C2 on C9 equatorial; N13 on C12 axial; C15 on C19 equatorial,0.000
2,C1-C2-O3-C4 -137°; C2-O3-C4-N5 5°; C1-C2-C9-C10 -56°; C14-C15-B16-O17 155°; C15-B16-O17-H35 1°,0.009
3,C1-C2-O3-C4 -131°; C2-O3-C4-N5 0°; C1-C2-C9-C10 -174°; C14-C15-B16-O17 -10°; C15-B16-O17-H35 -179°; C2 on C9 equatorial; N13 on C12 axial; C15 on C19 equatorial,0.029
4,C1-C2-O3-C4 -86°; C2-O3-C4-N5 179°; C1-C2-C9-C10 -61°; C14-C15-B16-O17 170°; C15-B16-O17-H35 -3°; C2 on C9 equatorial; N13 on C12 axial; C15 on C19 equatorial,0.121
5,C1-C2-O3-C4 -79°; C2-O3-C4-N5 -1°; C1-C2-C9-C10 66°; C14-C15-B16-O17 -17°; C15-B16-O17-H35 -179°,0.146